Geometry (calculated, isolated molecules, Å, at the energy minimum):

24
C11H12O
C 0.005 1.696 -0.517
C 1.017 -0.816 0.272
H 1.925 0.445 1.733
C -1.402 -0.598 -3.196
C 0.402 1.550 0.747
H -0.970 -0.405 2.204
C -1.385 -1.391 -4.103
H 1.708 -0.982 3.686
H -1.383 -2.088 -4.904
H 0.652 0.927 -2.389
H -0.377 2.656 -0.847
H 0.034 -1.509 4.232
H 1.422 -1.769 0.595
H -1.793 1.312 -2.442
H -2.022 0.009 -1.286
C 0.930 0.264 1.308
C -1.381 0.363 -2.095
C 0.635 -0.833 3.640
O 0.219 0.537 3.681
H 0.707 -1.496 -1.683
C 0.622 -0.667 -0.992
H 0.335 2.383 1.435
C 0.040 0.601 -1.540
C 0.063 -0.189 2.461

Structure: C#CC[C@@H]1C=C[C@H]([C@H]2CO2)C=C1

24
C11H12O
C -0.301 -0.623 0.965
C -0.400 -3.607 0.761
H -0.516 -1.125 1.900
H 1.637 3.762 0.720
H 1.085 -2.601 -0.325
C 0.629 3.871 0.337
H -1.129 2.675 -0.209
H -1.758 -1.541 -0.272
O 0.506 3.699 -1.079
C -0.678 -1.354 -0.288
C 0.254 0.619 -1.512
C -0.341 -0.573 -1.522
H -0.246 -3.223 -1.289
H -0.595 -1.032 -2.471
H -1.056 -4.916 2.492
H 0.046 4.684 0.749
H 1.710 1.552 -0.278
H 0.549 1.028 1.926
C -0.044 2.700 -0.220
C 0.633 1.349 -0.258
C 0.003 -2.739 -0.343
H 0.470 1.124 -2.446
C 0.296 0.569 0.977
C -0.753 -4.297 1.684

Structure: C#CC[C@@H]1C=C[C@@H]([C@H]2CO2)C=C1

23
C11H12
H 0.503 0.773 -2.876
H 2.022 1.145 1.216
H -1.539 -1.162 -1.403
C -0.159 0.818 1.100
H -0.066 -0.702 2.632
H -3.650 1.090 3.983
C 1.609 -0.073 -0.431
C 0.748 -0.275 -2.737
H 2.655 -0.149 -0.703
H 1.365 -2.066 -3.655
H 0.897 -1.852 -1.348
H -0.414 1.883 1.082
C -1.130 0.076 0.233
H 0.481 0.881 3.166
C -0.277 0.367 2.572
H 1.183 -0.605 -4.773
C -0.777 -0.648 -0.829
C 0.635 -0.788 -1.324
C 1.118 -1.019 -3.777
C 1.255 0.650 0.631
C -1.594 0.641 3.140
H -2.173 0.134 0.520
C -2.689 0.883 3.582

Structure: C#CC[C@@H]1C=C[C@@H](C=C)C=C1

26
C11H14O
H 2.825 -0.131 3.116
O 1.776 1.431 2.250
H -2.643 -0.463 -0.793
C -2.742 -2.875 -2.899
H -0.045 -2.119 -1.331
C 0.890 1.182 -0.494
H -2.074 0.672 1.244
C -0.738 -0.142 -1.858
H 1.832 0.832 4.233
C -1.715 -2.328 -2.582
H -3.639 -3.367 -3.179
H 0.230 -1.694 -3.014
C 0.632 0.674 1.929
C 0.571 0.549 -1.623
H 3.321 1.521 3.549
C -1.347 0.622 0.442
H -1.220 0.298 -2.738
H -0.074 0.684 2.769
C 2.470 0.878 3.344
H 1.290 0.513 -2.433
C -0.492 -1.628 -2.197
C -1.666 -0.006 -0.689
H -0.186 2.337 0.926
H 1.860 1.651 -0.393
H 0.906 -0.370 1.729
C -0.023 1.278 0.691

Structure: C#CC[C@@H]1C=C[C@H](COC)C=C1